Computed positions (Å), relaxed positions (Å), forces (eV/Å, ±0.009) and work on the way back, half of force times distance (eV), a distorted molecule. Atoms in the order of the SMILES, hydrogens last

O=C=NCOc1ccccc1:

Positions:
O1 3.231 1.485 1.533
C2 2.951 0.824 0.587
N3 2.790 0.274 -0.484
C4 2.085 -0.937 -0.801
O5 1.075 -1.257 0.149
C6 -0.054 -0.519 0.096
C7 -0.316 0.530 -0.732
C8 -1.579 1.155 -0.666
C9 -2.574 0.694 0.165
C10 -2.306 -0.411 0.993
C11 -1.073 -1.050 0.948
H12 2.816 -1.698 -0.756
H13 1.695 -0.797 -1.804
H14 0.457 0.932 -1.339
H15 -1.705 2.028 -1.280
H16 -3.495 1.218 0.247
H17 -3.067 -0.761 1.637
H18 -0.863 -1.865 1.597

Relaxed positions:
O1 3.217 1.490 1.528
C2 2.972 0.868 0.573
N3 2.769 0.329 -0.491
C4 2.086 -0.904 -0.802
O5 1.102 -1.255 0.129
C6 -0.080 -0.554 0.098
C7 -0.312 0.553 -0.709
C8 -1.558 1.177 -0.661
C9 -2.555 0.710 0.182
C10 -2.304 -0.396 0.991
C11 -1.072 -1.029 0.953
H12 2.804 -1.720 -0.791
H13 1.661 -0.804 -1.799
H14 0.458 0.951 -1.353
H15 -1.737 2.039 -1.286
H16 -3.516 1.204 0.215
H17 -3.072 -0.769 1.654
H18 -0.860 -1.889 1.570

Forces:
O1 -0.659 -1.181 -1.489
C2 0.827 1.159 1.064
N3 -0.058 0.597 0.633
C4 -0.569 0.820 0.605
O5 1.525 -0.070 -0.885
C6 -1.769 -1.675 1.183
C7 -0.590 0.573 0.273
C8 0.642 -0.107 -0.235
C9 0.805 -0.356 0.310
C10 0.783 0.209 -0.817
C11 -0.124 1.665 -0.685
H12 0.342 -1.140 -0.079
H13 -0.266 -0.308 -0.046
H14 0.343 0.346 -0.507
H15 -0.278 0.168 -0.113
H16 -0.615 0.216 -0.048
H17 -0.589 -0.378 0.611
H18 0.248 -0.541 0.225

Work:
O1 0.005
C2 0.027
N3 0.015
C4 0.013
O5 0.029
C6 0.053
C7 0.009
C8 0.005
C9 0.007
C10 0.003
C11 0.016
H12 0.012
H13 0.005
H14 0.007
H15 0.006
H16 0.006
H17 0.008
H18 0.004

Sum of the work: 0.230 eV. Energy above the relaxed shape: 0.232 eV